## Proton affinities, computed (gas phase, 298.15 K, machine-learned potential, ±2 kJ/mol)

### O=C(O)NC(=O)NCCO

{"ion_formed": "O=C(O)NC(=[OH+])NCCO", "atom": "O", "proton_affinity_kj_per_mol": 891.9}

### O=CNC(=O)NC1CCC1

{"ion_formed": "O=CNC(=[OH+])NC1CCC1", "atom": "O", "proton_affinity_kj_per_mol": 883.7}
{"ion_formed": "O=C(NC=[OH+])NC1CCC1", "atom": "O", "proton_affinity_kj_per_mol": 864.0}

### C#CCNC(=S)NC

{"ion_formed": "C#CCNC(=[SH+])NC", "atom": "S", "proton_affinity_kj_per_mol": 926.3}

### C#CCNC(=S)NCF

{"ion_formed": "C#CCNC(=[SH+])NCF", "atom": "S", "proton_affinity_kj_per_mol": 895.7}